**Geometry and vibrations of C=C[C@H](Br)N/C=C/Cc1ccccc1, C12H14BrN (computed, isolated molecules, Å, at the energy minimum)**

28
C=C[C@H](Br)N/C=C/Cc1ccccc1 C12H14BrN
Br 2.6442 -0.6427 -1.7834
C -1.3309 -0.2429 1.4777
H 2.0873 1.6248 0.3189
C 3.2708 0.0104 0.0691
H -1.0163 -1.1987 1.9042
N 2.2739 0.7230 0.7344
H -2.2135 -1.5531 -2.9135
C -2.2629 -0.4947 0.3120
H 5.7286 2.4579 0.1200
C -4.4952 -0.5487 -0.6241
H -4.0356 0.0608 1.3815
H -0.2729 1.5397 0.6961
H 4.1096 2.4617 1.0115
C -1.7614 -0.9473 -0.9095
C -0.1171 0.5355 1.0775
H 1.2985 -0.9825 1.4495
H -0.6945 -1.0890 -1.0288
C 4.5265 0.7677 -0.1812
C 4.7957 1.9622 0.3429
C -3.6356 -0.2961 0.4408
C -3.9877 -1.0044 -1.8347
H 5.2368 0.2772 -0.8316
H 3.4457 -0.9471 0.5499
H -5.5577 -0.3860 -0.5082
H -4.6523 -1.1976 -2.6648
C -2.6173 -1.2028 -1.9738
H -1.8823 0.2831 2.2597
C 1.1153 0.0294 1.1082

Harmonic vibrations (cm^-1): 19, 28, 29, 68, 99, 113, 165, 205, 225, 254, 270, 325, 338, 412, 441, 463, 481, 529, 590, 623, 629, 692, 712, 734, 755, 799, 849, 864, 913, 937, 951, 959, 983, 991, 1007, 1018, 1018, 1048, 1052, 1100, 1106, 1144, 1172, 1186, 1200, 1222, 1228, 1261, 1291, 1315, 1329, 1338, 1344, 1369, 1389, 1454, 1479, 1489, 1524, 1532, 1632, 1653, 1684, 1736, 3028, 3071, 3130, 3144, 3160, 3168, 3172, 3172, 3184, 3194, 3198, 3206, 3253, 3561
Zero-point energy: 145.0 kcal/mol
Entropy at 298.15 K (vibrations below 60 cm^-1 counted as 60): 505.6 J/(mol K)
Rotational constants (GHz): 1.019, 0.226, 0.191